# Enthalpies of isomers of C12H16FN5, calculated (isolated molecules, 298.15 K, ±1.2 kJ/mol)

isomer	ΔH relative to the lowest isomer listed (kJ/mol)
N[C@H]1C[C@H](F)[C@@H]2[C@H]1NC[C@H]2/N=C/c1cccnn1	0
N[C@H]1C[C@H](F)[C@H]2[C@@H]1NC[C@@H]2/N=C/c1cccnn1	8
N[C@H]1C[C@H](F)[C@H]2[C@H]1NC[C@@H]2/N=C/c1cccnn1	48
N[C@H]1C[C@H](F)[C@@H]2[C@@H]1NC[C@H]2/N=C/c1cccnn1	54